Proton affinities of NC(=O)c1cc(N)no1, calculated (isolated molecules, 298.15 K, ±2 kJ/mol):

ion formed,atom,proton affinity (kJ/mol)
NC(=O)c1cc(N)[nH+]o1,N,875
NC(=[OH+])c1cc(N)no1,O,853
NC(=O)c1cc([NH3+])no1,N,816